Bond dissociation enthalpy by substituent, calculated (isolated molecules, 298.15 K, from a machine-learned potential, ±0.02 eV)

| substituent | molecule | product | bond dissociation enthalpy (eV) |
| --- | --- | --- | --- |
| phenyl | c1ccc(C2CCN=N2)cc1 | [CH]1CC(c2ccccc2)N=N1 + [H] | 3.740 |
| bromo | BrC1CCN=N1 | BrC1C[CH]N=N1 + [H] | 3.737 |
| allyl | C=CCC1CCN=N1 | C=CCC1C[CH]N=N1 + [H] | 3.720 |
| carboxy | O=C(O)C1CCN=N1 | O=C(O)C1C[CH]N=N1 + [H] | 3.724 |
| phenoxy | c1ccc(OC2CCN=N2)cc1 | [CH]1CC(Oc2ccccc2)N=N1 + [H] | 3.766 |
| methyl | CC1CCN=N1 | CC1C[CH]N=N1 + [H] | 3.736 |
| dimethylphosphino | CP(C)C1CCN=N1 | CP(C)C1C[CH]N=N1 + [H] | 3.676 |
| 2-thienyl | c1csc(C2CCN=N2)c1 | [CH]1CC(c2cccs2)N=N1 + [H] | 3.751 |
| trimethylsilyl | C[Si](C)(C)C1CCN=N1 | C[Si](C)(C)C1C[CH]N=N1 + [H] | 3.657 |
| nitro | O=[N+]([O-])C1CCN=N1 | O=[N+]([O-])C1C[CH]N=N1 + [H] | 3.765 |
| H | C1CN=NC1 | [CH]1CCN=N1 + [H] | 3.720 |
| 2-hydroxyethyl | OCCC1CCN=N1 | OCCC1C[CH]N=N1 + [H] | 3.719 |
| isopropenyl | C=C(C)C1CCN=N1 | C=C(C)C1C[CH]N=N1 + [H] | 3.728 |
| propynyl | CC#CC1CCN=N1 | CC#CC1C[CH]N=N1 + [H] | 3.757 |
| ethynyl | C#CC1CCN=N1 | C#CC1C[CH]N=N1 + [H] | 3.757 |
| isopropyl | CC(C)C1CCN=N1 | CC(C)C1C[CH]N=N1 + [H] | 3.734 |
| propargyl | C#CCC1CCN=N1 | C#CCC1C[CH]N=N1 + [H] | 3.728 |
| dihydroxyboryl | OB(O)C1CCN=N1 | OB(O)C1C[CH]N=N1 + [H] | 3.678 |
| cyclopropyl | C1CC(C2CC2)N=N1 | [CH]1CC(C2CC2)N=N1 + [H] | 3.728 |
| methoxy | COC1CCN=N1 | COC1C[CH]N=N1 + [H] | 3.761 |

| substituent | molecule | product | bond dissociation enthalpy (eV) |
| --- | --- | --- | --- |
| methylsulfonyl | CS(=O)(=O)C(C=O)CB(O)O | CS(=O)(=O)[CH]C=O + [CH2]B(O)O | 3.695 |
| isopropyl | CC(C)C(C=O)CB(O)O | CC(C)[CH]C=O + [CH2]B(O)O | 3.335 |
| carboxy | O=CC(CB(O)O)C(=O)O | O=C[CH]C(=O)O + [CH2]B(O)O | 3.360 |
| H | O=CCCB(O)O | [CH2]C=O + [CH2]B(O)O | 3.507 |
| cyanomethyl | N#CCC(C=O)CB(O)O | N#CC[CH]C=O + [CH2]B(O)O | 3.402 |
| 4-methylphenyl | Cc1ccc(C(C=O)CB(O)O)cc1 | Cc1ccc([CH]C=O)cc1 + [CH2]B(O)O | 2.960 |